## Calculated conformers (gas phase, atoms numbered as in the SMILES, hydrogens last, ±0.004 eV)

### CC(C)[C@]1(Sc2cnco2)C[C@@H]1C(C)(C)C

| conformer | shape | ΔE (eV) |
| --- | --- | --- |
| 1 | C1-C2-C4-S5 59°; C2-C4-S5-C6 106°; C4-S5-C6-C7 109°; C11-C12-C13-C14 76° | 0.000 |
| 2 | C1-C2-C4-S5 60°; C2-C4-S5-C6 97°; C4-S5-C6-C7 -103°; C11-C12-C13-C14 -45° | 0.025 |
| 3 | C1-C2-C4-S5 63°; C2-C4-S5-C6 -98°; C4-S5-C6-C7 -97°; C11-C12-C13-C14 -46° | 0.060 |

### CS[C@H]1CC[C@H](SC)[C@H](SC)C1

| conformer | shape | ΔE (eV) |
| --- | --- | --- |
| 1 | C1-S2-C3-C4 168°; C5-C6-S7-C8 -176°; C6-C9-S10-C11 -174°; S2 on C3 equatorial; S7 on C6 equatorial; S10 on C9 axial | 0.000 |
| 2 | C1-S2-C3-C4 167°; C5-C6-S7-C8 75°; C6-C9-S10-C11 98°; S2 on C3 equatorial; S7 on C6 equatorial; S10 on C9 axial | 0.009 |
| 3 | C1-S2-C3-C4 167°; C5-C6-S7-C8 79°; C6-C9-S10-C11 160°; S2 on C3 equatorial; S7 on C6 equatorial; S10 on C9 axial | 0.014 |
| 4 | C1-S2-C3-C4 69°; C5-C6-S7-C8 143°; C6-C9-S10-C11 68°; S2 on C3 axial; S7 on C6 axial; S10 on C9 equatorial | 0.016 |
| 5 | C1-S2-C3-C4 -63°; C5-C6-S7-C8 78°; C6-C9-S10-C11 162°; S2 on C3 equatorial; S7 on C6 equatorial; S10 on C9 axial | 0.037 |

### CS[C@H]1CC[C@H](SC)[C@@H](SC)C1

| conformer | shape | ΔE (eV) |
| --- | --- | --- |
| 1 | C1-S2-C3-C4 169°; C5-C6-S7-C8 -78°; C6-C9-S10-C11 50°; S2 on C3 equatorial; S7 on C6 equatorial; S10 on C9 equatorial | 0.000 |
| 2 | C1-S2-C3-C4 70°; C5-C6-S7-C8 -78°; C6-C9-S10-C11 49°; S2 on C3 equatorial; S7 on C6 equatorial; S10 on C9 equatorial | 0.010 |
| 3 | C1-S2-C3-C4 171°; C5-C6-S7-C8 145°; C6-C9-S10-C11 68°; S2 on C3 equatorial; S7 on C6 equatorial; S10 on C9 equatorial | 0.011 |
| 4 | C1-S2-C3-C4 66°; C5-C6-S7-C8 143°; C6-C9-S10-C11 -95°; S2 on C3 equatorial; S7 on C6 equatorial; S10 on C9 equatorial | 0.016 |
| 5 | C1-S2-C3-C4 -66°; C5-C6-S7-C8 -78°; C6-C9-S10-C11 49°; S2 on C3 equatorial; S7 on C6 equatorial; S10 on C9 equatorial | 0.031 |

### CS[C@H]1CC[C@@H](SC)[C@H](SC)C1

| conformer | shape | ΔE (eV) |
| --- | --- | --- |
| 1 | C1-S2-C3-C4 70°; C5-C6-S7-C8 -160°; C6-C9-S10-C11 78°; S2 on C3 equatorial; S7 on C6 axial; S10 on C9 axial | 0.000 |
| 2 | C1-S2-C3-C4 -60°; C5-C6-S7-C8 -160°; C6-C9-S10-C11 167°; S2 on C3 equatorial; S7 on C6 axial; S10 on C9 axial | 0.006 |
| 3 | C1-S2-C3-C4 165°; C5-C6-S7-C8 -161°; C6-C9-S10-C11 164°; S2 on C3 equatorial; S7 on C6 axial; S10 on C9 axial | 0.006 |
| 4 | C1-S2-C3-C4 69°; C5-C6-S7-C8 -71°; C6-C9-S10-C11 75°; S2 on C3 equatorial; S7 on C6 axial; S10 on C9 axial | 0.012 |
| 5 | C1-S2-C3-C4 70°; C5-C6-S7-C8 -74°; C6-C9-S10-C11 164°; S2 on C3 equatorial; S7 on C6 axial; S10 on C9 axial | 0.021 |